A relaxed molecule: computed positions (bohr); atoms in the order of the SMILES, hydrogens last

O=C1CCCN1[N+](=O)[O-]:

Bonds of each atom but hydrogen, with their lengths:
O1: C2 2.259
C2: O1 2.259, C3 2.864, N6 2.680
C3: C2 2.864, C4 2.884, H10 2.050, H11 2.063
C4: C3 2.884, C5 2.886, H12 2.052, H13 2.058
C5: C4 2.886, N6 2.759, H14 2.050, H15 2.061
N6: C2 2.680, C5 2.759, N7 2.639
N7: N6 2.639, O8 2.308, O9 2.281
O8: N7 2.308
O9: N7 2.281

Double bonds: O1=C2, N7=O8

Positions:
O1 0.027 0.879 -4.554
C2 0.354 0.392 -2.372
C3 2.812 0.443 -0.903
C4 2.208 -0.817 1.620
C5 -0.590 -0.236 2.021
N6 -1.516 -0.289 -0.577
N7 -4.089 0.120 -0.997
O8 -5.333 0.538 0.901
O9 -4.837 -0.020 -3.147
H10 4.300 -0.457 -1.988
H11 3.312 2.430 -0.661
H12 3.356 -0.122 3.173
H13 2.470 -2.853 1.476
H14 -1.575 -1.634 3.152
H15 -0.897 1.624 2.855